Enthalpies of homolysis, calculated (isolated molecules, 298.15 K, some bonds left out, ±2 kJ/mol)

**NCC1CCCCC1S**

bond: radicals formed; enthalpy of homolysis (kJ/mol)
C-H: NCC1C[CH]CCC1S + [H]; 414
C-H: NCC1CC[CH]CC1S + [H]; 414
N-H: [NH]CC1CCCCC1S + [H]; 414
C-H: NCC1[CH]CCCC1S + [H]; 413
C-H: NCC1CCC[CH]C1S + [H]; 413
C-H: NC[C]1CCCCC1S + [H]; 403
C-H: NCC1CCCC[C]1S + [H]; 393
C-H: N[CH]C1CCCCC1S + [H]; 385
S-H: NCC1CCCCC1[S] + [H]; 364
C-N: [NH2] + [CH2]C1CCCCC1S; 359
C-C: [CH2]N + SC1[CH]CCCC1; 339
C-S: NCC1[CH]CCCC1 + [SH]; 313

**O=CC1CCCCC1F**

C-F: O=CC1[CH]CCCC1 + [F]; 479
C-H: O=CC1CCC[CH]C1F + [H]; 419
C-H: O=CC1[CH]CCCC1F + [H]; 415
C-H: O=CC1CC[CH]CC1F + [H]; 415
C-H: O=CC1C[CH]CCC1F + [H]; 415
C-H: O=CC1CCCC[C]1F + [H]; 412
C-H: O=[C]C1CCCCC1F + [H]; 374
C-H: O=C[C]1CCCCC1F + [H]; 372
C-C: [CH]=O + FC1[CH]CCCC1; 346

**OC1CCCCC1Cl**

O-H: [O]C1CCCCC1Cl + [H]; 453
C-H: OC1CCC[CH]C1Cl + [H]; 420
C-H: OC1[CH]CCCC1Cl + [H]; 419
C-H: OC1CC[CH]CC1Cl + [H]; 417
C-H: OC1C[CH]CCC1Cl + [H]; 415
C-H: OC1CCCC[C]1Cl + [H]; 411
C-O: [OH] + ClC1[CH]CCCC1; 403
C-H: O[C]1CCCCC1Cl + [H]; 394
C-Cl: OC1[CH]CCCC1 + [Cl]; 369

**OC1CCCCC1F**

C-F: OC1[CH]CCCC1 + [F]; 489
O-H: [O]C1CCCCC1F + [H]; 453
C-H: OC1CCC[CH]C1F + [H]; 420
C-H: OC1[CH]CCCC1F + [H]; 419
C-H: OC1CCCC[C]1F + [H]; 418
C-H: OC1C[CH]CCC1F + [H]; 415
C-H: OC1CC[CH]CC1F + [H]; 415
C-O: [OH] + FC1[CH]CCCC1; 409
C-H: O[C]1CCCCC1F + [H]; 396

**OC1CCCCC1S**

O-H: [O]C1CCCCC1S + [H]; 451
C-H: OC1[CH]CCCC1S + [H]; 419
C-H: OC1CC[CH]CC1S + [H]; 415
C-H: OC1C[CH]CCC1S + [H]; 415
C-H: OC1CCC[CH]C1S + [H]; 415
C-O: [OH] + SC1[CH]CCCC1; 409
C-H: OC1CCCC[C]1S + [H]; 396
C-H: O[C]1CCCCC1S + [H]; 392
S-H: OC1CCCCC1[S] + [H]; 367
C-S: OC1[CH]CCCC1 + [SH]; 325

**OCC1CCCCC1F**

C-F: OCC1[CH]CCCC1 + [F]; 486
O-H: [O]CC1CCCCC1F + [H]; 440
C-H: OCC1CCC[CH]C1F + [H]; 421
C-H: OCC1C[CH]CCC1F + [H]; 417
C-H: OCC1[CH]CCCC1F + [H]; 415
C-H: OCC1CC[CH]CC1F + [H]; 415
C-H: OCC1CCCC[C]1F + [H]; 414
C-O: [OH] + [CH2]C1CCCCC1F; 397
C-H: O[CH]C1CCCCC1F + [H]; 393
C-C: [CH2]O + FC1[CH]CCCC1; 366